Bond lengths and angles of N[C@@H]1CC[C@H]1O (calculated, isolated molecules, atoms numbered as in the SMILES, hydrogens last)

{"bond": "N1-C2", "length_angstrom": 1.445}
{"bond": "C2-C3", "length_angstrom": 1.551}
{"bond": "C3-C4", "length_angstrom": 1.547}
{"bond": "C4-C5", "length_angstrom": 1.530}
{"bond": "C5-O6", "length_angstrom": 1.405}
{"bond": "C5-C2", "length_angstrom": 1.532}

{"angle": "N1-C2-C3", "value_degrees": 124.0}
{"angle": "N1-C2-C5", "value_degrees": 117.0}
{"angle": "C3-C2-C5", "value_degrees": 87.3}
{"angle": "C2-C3-C4", "value_degrees": 87.4}
{"angle": "C3-C4-C5", "value_degrees": 87.5}
{"angle": "C4-C5-O6", "value_degrees": 116.0}
{"angle": "C4-C5-C2", "value_degrees": 88.7}
{"angle": "O6-C5-C2", "value_degrees": 119.6}